## Enthalpies of isomers of C5H9BN2O2 (computed, gas phase, 298.15 K, ±1.9 kJ/mol)

isomer	relative enthalpy (kJ/mol)
C=C[C@](N)(C#N)CB(O)O	1
N#CN1CCC[C@H]1B(O)O	0